**Bond strengths, computed (isolated molecules, 298.15 K, machine-learned potential, ±2 kJ/mol)**

**OCCc1cc[nH]n1**

bond	radicals formed	bond dissociation enthalpy (kJ/mol)
C-O	hydroxyl radical ([OH]) + [CH2]Cc1cc[nH]n1	405.0
C-C	[CH2]O + [CH2]c1cc[nH]n1	331.1
C-C	[CH2]CO + [c]1cc[nH]n1	465.9
O-H	[O]CCc1cc[nH]n1 + hydrogen atom ([H])	447.0
C-H	O[CH]Cc1cc[nH]n1 + hydrogen atom ([H])	395.0
C-H	OC[CH]c1cc[nH]n1 + hydrogen atom ([H])	381.4
C-H	OCCc1[c]c[nH]n1 + hydrogen atom ([H])	505.0
C-H	OCCc1c[c][nH]n1 + hydrogen atom ([H])	500.1
N-H	OCCC1=N[N]C=C1 + hydrogen atom ([H])	442.4

**OCc1cc(C(F)(F)F)[nH]n1**

bond	radicals formed	bond dissociation enthalpy (kJ/mol)
C-O	hydroxyl radical ([OH]) + [CH2]c1cc(C(F)(F)F)[nH]n1	349.4
C-C	[CH2]O + FC(F)(F)c1c[c]n[nH]1	442.0
C-C	OCc1c[c][nH]n1 + F[C](F)F	477.1
C-F	OCc1cc([C](F)F)[nH]n1 + fluorine atom ([F])	499.9
O-H	[O]Cc1cc(C(F)(F)F)[nH]n1 + hydrogen atom ([H])	441.6
C-H	O[CH]c1cc(C(F)(F)F)[nH]n1 + hydrogen atom ([H])	347.6
C-H	OCc1[c]c(C(F)(F)F)[nH]n1 + hydrogen atom ([H])	509.3
N-H	OCC1=N[N]C(C(F)(F)F)=C1 + hydrogen atom ([H])	448.2